# Computed geometry (isolated molecules, Å, at the energy minimum)

## CN(C)C1=C[C@@H]1C(C)(C)C, C9H17N

27
CN(C)C1=C[C@@H]1C(C)(C)C C9H17N
H -2.388 -0.419 2.240
H 3.250 -0.598 -0.912
H -1.152 0.426 3.177
C 2.425 0.037 -1.256
C -1.890 0.771 -0.178
H 2.232 0.795 -0.503
H 0.367 -2.234 -2.639
H 0.666 -0.567 1.767
H -1.319 0.878 -1.102
N 1.214 -0.727 -1.488
H 2.029 -2.577 -2.121
H 0.420 2.147 0.230
H 2.728 0.524 -2.182
C -0.146 1.965 1.145
H -2.479 1.335 2.447
H 1.720 -1.381 -3.398
H -0.793 2.827 1.316
C -0.967 0.681 1.030
C -0.395 -1.799 0.213
H -1.029 -2.663 0.235
C 0.468 -1.033 -0.394
C -0.012 -0.506 0.911
H -2.507 -0.123 -0.268
H 0.559 1.903 1.976
C -1.797 0.496 2.299
C 1.344 -1.792 -2.463
H -2.550 1.634 -0.082

Rotational constants (GHz): 2.371, 0.815, 0.731

## C=NC(=O)CN, C3H6N2O

12
C=NC(=O)CN C3H6N2O
H -1.342 2.754 1.509
H 0.450 2.244 1.357
H -1.068 -1.376 -0.715
H 1.494 -1.768 -0.411
C -0.187 -0.735 -0.845
H -0.466 0.024 -1.578
N 1.022 -1.427 -1.239
C -0.607 2.008 1.232
N -1.006 0.889 0.780
H 0.814 -2.215 -1.832
O 0.889 -0.341 1.258
C 0.008 -0.055 0.483

Rotational constants (GHz): 8.947, 2.359, 2.009

## CSCBCC#N, C4H8BNS

15
CSCBCC#N C4H8BNS
H 1.504 1.783 -0.571
C -0.994 -1.798 -2.194
H -1.996 -1.564 -1.840
B 0.850 1.130 0.180
C 0.091 0.728 2.597
H 0.297 -0.961 0.264
H -1.052 0.107 0.017
C -0.015 -0.071 -0.296
N -0.565 0.050 3.266
H 0.593 2.591 1.786
S 0.080 -0.361 -2.067
H 1.941 1.527 2.031
H -0.590 -2.634 -1.627
H -1.044 -2.071 -3.245
C 0.899 1.545 1.701

Rotational constants (GHz): 4.712, 0.921, 0.781